Reaction enthalpies from bond strengths, computed (isolated molecules, 298.15 K, bond dissociation enthalpies in kJ/mol, from a machine-learned potential, ±2 kJ/mol)

CCCOC(=O)C(O)C(N)=O + Cl -> NCl + CCCOC(=O)C(O)C=O
Broken: N-C in CCCOC(=O)C(O)C(N)=O 429.0, Cl-H in Cl 431.1
Formed: N-Cl in NCl 256.4, C-H in CCCOC(=O)C(O)C=O 378.0
ΔH = 860.1 - 634.4 = 225.7 kJ/mol

CCCOC(=O)C(O)C1CC1 + C -> CC + CCOC(=O)C(O)C1CC1
Broken: C-C in CCCOC(=O)C(O)C1CC1 381.0, C-H in C 438.0
Formed: C-C in CC 376.5, C-H in CCOC(=O)C(O)C1CC1 430.5
ΔH = 819.0 - 807.0 = 12.0 kJ/mol

CCCOC(=O)C(O)CC + OO -> CCC(O)C(=O)OCCCO + O
Broken: C-H in CCCOC(=O)C(O)CC 426.1, O-O in OO 209.5
Formed: C-O in CCC(O)C(=O)OCCCO 396.3, H-O in O 496.4
ΔH = 635.6 - 892.7 = -257.1 kJ/mol

CCCOC(=O)C(O)N(C)C + OO -> CCCOC(=O)O + CN(C)C(O)O
Broken: C-C in CCCOC(=O)C(O)N(C)C 366.2, O-O in OO 209.5
Formed: C-O in CCCOC(=O)O 467.0, C-O in CN(C)C(O)O 416.0
ΔH = 575.7 - 883.0 = -307.3 kJ/mol

CCCOC(=O)C(O)OC + Cl -> CCl + CCCOC(=O)C(O)O
Broken: C-O in CCCOC(=O)C(O)OC 355.4, Cl-H in Cl 431.1
Formed: C-Cl in CCl 349.7, O-H in CCCOC(=O)C(O)O 443.8
ΔH = 786.5 - 793.5 = -7.0 kJ/mol

CCOC(=O)C(O)C(=O)OC + S -> CS + CCOC(=O)C(O)C(=O)O
Broken: C-O in CCOC(=O)C(O)C(=O)OC 370.6, S-H in S 380.5
Formed: C-S in CS 311.1, O-H in CCOC(=O)C(O)C(=O)O 466.5
ΔH = 751.1 - 777.6 = -26.5 kJ/mol